## Calculated bond lengths and angles (gas phase, atoms numbered as in the SMILES, hydrogens last)

### O=CCC[C@@H](Br)CCO

| bond | length (Å) |
| --- | --- |
| O1=C2 | 1.211 |
| C2-C3 | 1.502 |
| C3-C4 | 1.517 |
| C4-C5 | 1.520 |
| C5-Br6 | 1.965 |
| C5-C7 | 1.516 |
| C7-C8 | 1.529 |
| C8-O9 | 1.414 |

| angle | value (degrees) |
| --- | --- |
| O1-C2-C3 | 124.4 |
| C2-C3-C4 | 113.0 |
| C3-C4-C5 | 112.8 |
| C4-C5-Br6 | 108.8 |
| C4-C5-C7 | 114.5 |
| Br6-C5-C7 | 109.5 |
| C5-C7-C8 | 111.7 |
| C7-C8-O9 | 112.8 |

### O=CCC[C@@H](Br)CO

| bond | length (Å) |
| --- | --- |
| O1=C2 | 1.211 |
| C2-C3 | 1.499 |
| C3-C4 | 1.524 |
| C4-C5 | 1.520 |
| C5-Br6 | 1.962 |
| C5-C7 | 1.521 |
| C7-O8 | 1.408 |

| angle | value (degrees) |
| --- | --- |
| O1-C2-C3 | 125.4 |
| C2-C3-C4 | 115.9 |
| C3-C4-C5 | 115.7 |
| C4-C5-Br6 | 110.1 |
| C4-C5-C7 | 115.8 |
| Br6-C5-C7 | 107.6 |
| C5-C7-O8 | 110.4 |

### O=CCC[C@@H](Br)c1ccc(F)cc1

| bond | length (Å) |
| --- | --- |
| O1=C2 | 1.208 |
| C2-C3 | 1.502 |
| C3-C4 | 1.518 |
| C4-C5 | 1.521 |
| C5-Br6 | 1.977 |
| C5-C7 | 1.497 |
| C7:C8 | 1.392 |
| C8:C9 | 1.391 |
| C9:C10 | 1.381 |
| C10-F11 | 1.342 |
| C10:C12 | 1.385 |
| C12:C13 | 1.387 |
| C13:C7 | 1.396 |

| angle | value (degrees) |
| --- | --- |
| O1-C2-C3 | 124.4 |
| C2-C3-C4 | 114.1 |
| C3-C4-C5 | 114.5 |
| C4-C5-Br6 | 109.7 |
| C4-C5-C7 | 113.3 |
| Br6-C5-C7 | 109.4 |
| C5-C7-C8 | 119.5 |
| C5-C7-C13 | 121.5 |
| C8-C7-C13 | 119.0 |
| C7-C8-C9 | 121.0 |
| C8-C9-C10 | 118.3 |
| C9-C10-F11 | 119.0 |
| C9-C10-C12 | 122.3 |
| F11-C10-C12 | 118.7 |